**Calculated isomers (isolated molecules, 298.15 K)**

**C7H16N2 (±0.19 kcal/mol)**

isomer: enthalpy above the lowest of these (kcal/mol)
CC(C)C/N=C/CCN: 0.0
CC(C)C/N=C\CCN: 4.0

**C8H15NO3S (±0.2 kcal/mol)**

CS(=O)(=O)[C@]12CCCC[C@H]1OCN2: 0.0
CS(=O)(=O)[C@]12CCCC[C@@H]1OCN2: 6.0

**C9H16F2O (±0.2 kcal/mol)**

COC[C@@H]1CC[C@@H](C(F)F)CC1: 0.0
COC[C@@H]1CC[C@H](C(F)F)CC1: 1.7

**C9H10BrNO (±0.5 kcal/mol)**

CC(=O)c1cccc(NCBr)c1: 0.0
CC(=O)c1cc(Br)cc(CN)c1: 3.1
CN(C)c1ccc(C=O)c(Br)c1: 16.6